Calculated forces (±0.009 eV/Å), one bond to hydrogen stretched or pressed. Atoms in the order of the SMILES, hydrogens last

molecule,bond,relaxed length (Å),length (Å),"force on H, away from its neighbour (eV/Å)",energy above the relaxed shape (eV)
O=C=C(Cc1ccncc1)C(F)F,C4–H14,1.090,1.417,-4.387,0.975